Tautomers (calculated, gas phase, 298.15 K, machine-learned potential, ±1.7 kJ/mol)

tautomer A	tautomer B	ΔH (A to B) (kJ/mol)	ΔG (A to B) (kJ/mol)
CSCN=C(O)CCN	CSCNC(=O)CCN	-53.3	-54.7
CSCNC(O)=CCN	CSCNC(=O)CCN	-90.7	-91.7
C=C(O)c1nc(F)co1	CC(=O)c1nc(F)co1	-31.2	-35.2
CC(C)C1=CCC(=S)S1	CC(C)c1ccc(S)s1	-35.0	-35.8
N=C(O)CSC=C(O)O	NC(=O)CSCC(=O)O	-135.5	-135.2
NC(=O)CSC=C(O)O	NC(=O)CSCC(=O)O	-70.1	-70.4
NC(O)=CSC=C(O)O	NC(=O)CSCC(=O)O	-166.8	-164.1
NC(O)=CSCC(=O)O	NC(=O)CSCC(=O)O	-84.9	-82.0
C=C(O)C1(NN)CC1	CC(=O)C1(NN)CC1	-52.9	-54.3
[C-]#[N+]CC(=C)O	[C-]#[N+]CC(C)=O	-44.3	-46.8
[C-]#[N+]C=C(C)O	[C-]#[N+]CC(C)=O	-16.3	-19.3
OC(Cl)=C1CO1	O=C(Cl)C1CO1	-124.8	-124.2
C=C(O)NCOC(=O)O	CC(=O)NCOC(=O)O	-89.3	-94.4
CC(O)=NCOC(=O)O	CC(=O)NCOC(=O)O	-45.5	-52.6
N=C(O)CNC=C(N)O	NC(=O)CNCC(N)=O	-143.5	-142.4
N=C(O)CNCC(=N)O	NC(=O)CNCC(N)=O	-95.2	-95.1
NC(O)=CNC=C(N)O	NC(=O)CNCC(N)=O	-180.9	-178.1
NC(=O)CNC=C(N)O	NC(=O)CNCC(N)=O	-85.7	-82.7
OC(O)=NC(F)F	O=C(O)NC(F)F	-73.4	-76.3
CC(O)=NCC=CCO	CC(=O)NCC=CCO	-63.8	-58.3
C=C(O)NCC=CCO	CC(=O)NCC=CCO	-112.3	-109.3
C=C(O)CO	CC(O)=CO	-15.1	-16.6
CC(O)C=O	CC(O)=CO	23.7	22.7
CC(=O)CO	CC(O)=CO	41.7	43.8